Computed electron affinities of radicals (gas phase, 298.15 K, machine-learned potential, ±3 kJ/mol):

radical	anion	electron affinity (kJ/mol)
CCOc1csc([O])c1	CCOc1csc([O-])c1	193
CCOC1=N[N]C(Br)=C1C(=O)NC(F)(F)F	CCOc1n[n-]c(Br)c1C(=O)NC(F)(F)F	368
CCOc1n[nH]c(Br)c1C(=O)[N]C(F)(F)F	CCOc1n[nH]c(Br)c1C(=O)[N-]C(F)(F)F	384